**Computed conformers (gas phase, atoms numbered as in the SMILES, hydrogens last, ±0.4 kJ/mol)**

**N[C@H]1CCC[C@H]1C#Cc1c(Cl)nsc1B(O)O**

conformer: shape | relative energy (kJ/mol)
1: H18-N1-C2-C3 66°; S13-C14-B15-O16 2°; C14-B15-O16-H28 -180°; C14-B15-O17-H29 0° | 0.00
2: H18-N1-C2-C3 171°; S13-C14-B15-O16 170°; C14-B15-O16-H28 -1°; C14-B15-O17-H29 -3° | 14.14
3: H18-N1-C2-C3 -52°; S13-C14-B15-O16 177°; C14-B15-O16-H28 0°; C14-B15-O17-H29 -1° | 18.92
4: H18-N1-C2-C3 68°; S13-C14-B15-O16 179°; C14-B15-O16-H28 180°; C14-B15-O17-H29 -180° | 26.97

**N[C@H]1CCC[C@@H]1C#Cc1c(Cl)nsc1B(O)O**

1: H18-N1-C2-C3 -60°; S13-C14-B15-O16 0°; C14-B15-O16-H28 180°; C14-B15-O17-H29 0° | 0.00
2: H18-N1-C2-C3 62°; S13-C14-B15-O16 180°; C14-B15-O16-H28 0°; C14-B15-O17-H29 -180° | 0.15
3: H18-N1-C2-C3 60°; S13-C14-B15-O16 -1°; C14-B15-O16-H28 180°; C14-B15-O17-H29 0° | 1.28
4: H18-N1-C2-C3 174°; S13-C14-B15-O16 -3°; C14-B15-O16-H28 180°; C14-B15-O17-H29 -1° | 1.28
5: H18-N1-C2-C3 -61°; S13-C14-B15-O16 2°; C14-B15-O16-H28 -180°; C14-B15-O17-H29 1° | 2.38

**N[C@H]1CCC[C@H]1C(F)F**

1: H10-N1-C2-C3 53°; C5-C6-C7-F8 175° | 0.00
2: H10-N1-C2-C3 -41°; C5-C6-C7-F8 -177° | 4.53
3: H10-N1-C2-C3 -39°; C5-C6-C7-F8 56° | 7.83
4: H10-N1-C2-C3 -171°; C5-C6-C7-F8 52° | 11.45
5: H10-N1-C2-C3 57°; C5-C6-C7-F8 178° | 15.36

**N[C@H]1CCC[C@@H]1C(F)F**

1: H10-N1-C2-C3 68°; C5-C6-C7-F8 -54° | 0.00
2: H10-N1-C2-C3 166°; C5-C6-C7-F8 -60° | 5.57
3: H10-N1-C2-C3 61°; C5-C6-C7-F8 -178° | 6.66
4: H10-N1-C2-C3 -57°; C5-C6-C7-F8 -175° | 10.33
5: H10-N1-C2-C3 -63°; C5-C6-C7-F8 50° | 12.15

**N[C@H]1CCC[C@H]1[C@H](N[C@@]12CCC[C@H]1CCC2)S(N)(=O)=O**

1: H21-N1-C2-C3 50°; C5-C6-C7-N8 -57°; C6-C7-N8-C9 166°; C7-N8-C9-C10 109°; C6-C7-S17-N18 -69° | 0.00
2: H21-N1-C2-C3 157°; C5-C6-C7-N8 -41°; C6-C7-N8-C9 134°; C7-N8-C9-C10 68°; C6-C7-S17-N18 74° | 1.26
3: H21-N1-C2-C3 -167°; C5-C6-C7-N8 64°; C6-C7-N8-C9 169°; C7-N8-C9-C10 101°; C6-C7-S17-N18 79°; hydrogen bond N1-H···N8 2.20 Å | 5.55
4: H21-N1-C2-C3 -42°; C5-C6-C7-N8 58°; C6-C7-N8-C9 168°; C7-N8-C9-C10 101°; C6-C7-S17-N18 -159°; hydrogen bond N8-H···N1 2.02 Å | 14.02
5: H21-N1-C2-C3 48°; C5-C6-C7-N8 -80°; C6-C7-N8-C9 59°; C7-N8-C9-C10 50°; C6-C7-S17-N18 167°; hydrogen bond N1-H···O20 2.15 Å | 14.91

**N[C@H]1CCC[C@@H]1[C@H](N[C@@]12CCC[C@H]1CCC2)S(N)(=O)=O**

1: H21-N1-C2-C3 58°; C5-C6-C7-N8 -73°; C6-C7-N8-C9 167°; C7-N8-C9-C10 103°; C6-C7-S17-N18 -61° | 0.00
2: H21-N1-C2-C3 178°; C5-C6-C7-N8 176°; C6-C7-N8-C9 167°; C7-N8-C9-C10 109°; C6-C7-S17-N18 -71° | 5.78
3: H21-N1-C2-C3 149°; C5-C6-C7-N8 -63°; C6-C7-N8-C9 92°; C7-N8-C9-C10 27°; C6-C7-S17-N18 -38°; hydrogen bond N1-H···O20 2.18 Å; hydrogen bond N18-H···N1 2.15 Å | 7.78
4: H21-N1-C2-C3 -47°; C5-C6-C7-N8 -62°; C6-C7-N8-C9 112°; C7-N8-C9-C10 5°; C6-C7-S17-N18 -34°; hydrogen bond N8-H···O20 2.20 Å; hydrogen bond N18-H···N1 2.06 Å | 9.36
5: H21-N1-C2-C3 66°; C5-C6-C7-N8 52°; C6-C7-N8-C9 99°; C7-N8-C9-C10 83°; C6-C7-S17-N18 175° | 10.00